Bond dissociation enthalpy by substituent, computed (gas phase, 298.15 K, ±1.9 kJ/mol)

substituent,molecule,product,bond dissociation enthalpy (kJ/mol)
chloromethyl,C#CCC(N)(O)CCl,C#CC[C](N)CCl + [OH],384.3
ethyl,C#CCC(N)(O)CC,C#CC[C](N)CC + [OH],403.2
2-oxopropyl,C#CCC(N)(O)CC(C)=O,C#CC[C](N)CC(C)=O + [OH],400.3
allyl,C#CCC(N)(O)CC=C,C#CC[C](N)CC=C + [OH],398.1
methyl,C#CCC(C)(N)O,C#CC[C](C)N + [OH],402.4
H,C#CCC(N)O,C#CC[CH]N + [OH],399.2